Distorted molecules, calculated positions (nm) and forces (kJ/mol/nm, ±9). Atoms in the order of the SMILES, hydrogens last

## NC(=O)[C@H]1O[C@H]1C(F)F

Energy above the relaxed shape: 79.5 kJ/mol

Positions:
N1 0.0767 0.1185 -0.1317
C2 0.0906 -0.0103 -0.1281
O3 0.0973 -0.0936 -0.2190
C4 0.0936 -0.0648 0.0230
O5 0.0897 0.0310 0.1260
C6 -0.0203 -0.0674 0.1098
C7 -0.1538 0.0004 0.0690
F8 -0.2022 0.0450 0.1823
F9 -0.2320 -0.1022 0.0383
H10 0.0720 0.1667 -0.2234
H11 0.0909 0.1829 -0.0465
H12 0.1714 -0.1410 0.0268
H13 -0.0267 -0.1409 0.1836
H14 -0.1397 0.0719 -0.0064

Forces:
N1 -29 4920 -309
C2 15 -4261 1789
O3 -121 1560 812
C4 1391 219 -2788
O5 -616 -575 350
C6 -211 2544 -1435
C7 2836 -3105 1964
F8 -955 1849 1299
F9 -1213 -737 -1440
H10 152 -665 1022
H11 -352 -1951 -1740
H12 -226 15 356
H13 -235 -857 1107
H14 -433 1043 -986

## O=C(O)N(F)CF

Energy above the relaxed shape: 83.4 kJ/mol

Positions:
O1 -0.1707 0.0557 -0.0151
C2 -0.0973 -0.0337 0.0169
O3 -0.1118 -0.1606 0.0357
N4 0.0357 -0.0093 0.0532
F5 0.1128 -0.1253 0.0549
C6 0.1051 0.0927 -0.0177
F7 0.1193 0.0619 -0.1510
H8 -0.2245 -0.1666 0.0103
H9 0.2040 0.1028 0.0257
H10 0.0461 0.1833 -0.0085

Forces:
O1 -516 -551 -24
C2 2236 1226 340
O3 -7198 -1701 -1424
N4 712 1252 -60
F5 214 127 -7
C6 108 -84 180
F7 1 -2 -65
H8 4444 -297 1103
H9 1 35 -42
H10 -2 -3 0

## O/N=C(\CF)C[C@H]1CO1

Energy above the relaxed shape: 25.9 kJ/mol

Positions:
O1 0.0186 0.2754 0.0217
N2 -0.0329 0.1653 -0.0526
C3 -0.0560 0.0646 0.0252
C4 -0.0280 0.0667 0.1682
F5 -0.0784 -0.0422 0.2284
C6 -0.1081 -0.0577 -0.0458
C7 0.0022 -0.1579 -0.0676
C8 0.1349 -0.1219 -0.1231
O9 0.1198 -0.1469 0.0179
H10 0.0266 0.3393 -0.0479
H11 -0.0694 0.1592 0.2108
H12 0.0791 0.0669 0.1856
H13 -0.1804 -0.1013 0.0230
H14 -0.1509 -0.0357 -0.1372
H15 -0.0303 -0.2607 -0.0843
H16 0.1513 -0.0144 -0.1438
H17 0.1915 -0.1908 -0.1752

Forces:
O1 -165 -701 97
N2 -99 -351 786
C3 48 740 -2507
C4 619 1226 506
F5 -748 -1047 748
C6 1132 -514 2534
C7 1173 -350 -21
C8 -1594 2278 1362
O9 -581 -289 -471
H10 117 534 -285
H11 -4 -335 94
H12 235 133 -84
H13 -200 -183 -268
H14 -958 693 -1647
H15 78 172 148
H16 -8 -750 -79
H17 957 -1254 -914

## C=C(CO/C=C/C(C)=O)c1ccc(OC)cc1

Energy above the relaxed shape: 784.4 kJ/mol

Positions:
C1 0.1334 -0.2206 -0.2106
C2 0.0847 -0.1081 -0.1279
C3 0.1838 -0.0704 -0.0319
O4 0.1349 -0.0641 0.1196
C5 0.1962 -0.0150 0.2068
C6 0.3190 0.0256 0.1996
C7 0.3799 0.0928 0.3015
C8 0.3271 0.0918 0.4318
O9 0.5051 0.1361 0.2964
C10 -0.0489 -0.0542 -0.1403
C11 -0.0586 0.0709 -0.0884
C12 -0.1842 0.1471 -0.1261
C13 -0.3026 0.0714 -0.1645
O14 -0.4094 0.1456 -0.1736
C15 -0.5268 0.0835 -0.2080
C16 -0.3001 -0.0547 -0.1888
C17 -0.1743 -0.1190 -0.1668
H18 0.0442 -0.2715 -0.2970
H19 0.2158 -0.2762 -0.1878
H20 0.2684 -0.1110 -0.0376
H21 0.2033 0.0300 -0.0569
H22 0.1481 -0.0266 0.2884
H23 0.3874 0.0443 0.0864
H24 0.3973 0.1399 0.5151
H25 0.2960 -0.0244 0.4696
H26 0.2327 0.1430 0.4546
H27 0.0198 0.1441 -0.0725
H28 -0.1913 0.2493 -0.0915
H29 -0.5140 0.0435 -0.3086
H30 -0.5587 0.0109 -0.1360
H31 -0.6046 0.1500 -0.2058
H32 -0.3652 -0.1334 -0.2179
H33 -0.1645 -0.2330 -0.1871

Forces:
C1 -7297 2855 -640
C2 776 -7355 -3352
C3 -5665 5115 2971
O4 -6408 -5164 -10692
C5 5609 2356 950
C6 4688 2333 -5332
C7 7285 1636 612
C8 -1709 -1448 6664
O9 -4052 -1015 -725
C10 -886 -958 1365
C11 -4215 5303 -2733
C12 1525 -3237 1940
C13 2031 5926 1283
O14 -1122 2384 478
C15 473 -1542 -875
C16 3719 -6719 29
C17 1958 -2027 -1359
H18 3084 1716 2496
H19 2125 -1115 406
H20 6216 -4027 -78
H21 437 1738 382
H22 -2893 -20 6063
H23 -2309 -913 3459
H24 -1064 -1318 -2043
H25 1119 2842 -965
H26 -55 59 -733
H27 425 -655 528
H28 -284 9 -338
H29 -445 -387 46
H30 285 -979 300
H31 -1483 2069 -276
H32 -1465 537 -136
H33 -401 2000 303